Calculated deprotonation enthalpies (isolated molecules, 298.15 K, from a machine-learned potential, ±2 kJ/mol):

C#CC1(NC(=O)C23CCCCC2NCO3)Cc2ncc(C)nc21:

ion formed: atom | deprotonation enthalpy (kJ/mol)
C#CC1([N-]C(=O)C23CCCCC2NCO3)Cc2ncc(C)nc21: N | 1438
[C-]#CC1(NC(=O)C23CCCCC2NCO3)Cc2ncc(C)nc21: C | 1526
C#CC1(NC(=O)C23CCCCC2[N-]CO3)Cc2ncc(C)nc21: N | 1542

O=C(CCO)C(O)C(F)(F)F:

O=C(CCO)[C-](O)C(F)(F)F: C | 1413
O=C(CCO)C([O-])C(F)(F)F: O | 1414
O=C([CH-]CO)C(O)C(F)(F)F: C | 1416

FCc1ccn[nH]1:

FCc1ccn[n-]1: N | 1449

CC(=O)OC(N)C(=O)OCC(C)(C)C:

[CH2-]C(=O)OC(N)C(=O)OCC(C)(C)C: C | 1519
CC(=O)O[C-](N)C(=O)OCC(C)(C)C: C | 1536

O=C(O)c1cccc(C(=O)NCCl)c1:

O=C([O-])c1cccc(C(=O)NCCl)c1: O | 1384
O=C(O)c1cccc(C(=O)[N-]CCl)c1: N | 1414

C=CNC(C=C)c1ccc(N)cc1:

C=CNC(C=C)c1ccc([NH-])cc1: N | 1510
C=C[N-]C(C=C)c1ccc(N)cc1: N | 1530

Sc1ccncn1:

[S-]c1ccncn1: S | 1387

CC(C)CC(Cl)CC[N+](=O)[O-]:

CC(C)CC(Cl)C[CH-][N+](=O)[O-]: C | 1463